Computed positions (Å) and forces (kcal/mol/Å, ±0.2), distorted molecules. Atoms in the order of the SMILES, hydrogens last

**O=C(S)C(=O)c1ccco1**

Energy above the relaxed shape: 23.1 kcal/mol

O1: at (1.795, -0.369, 1.662); force (-15.7, -22.6, 77.7)
C2: at (2.162, -0.106, 0.588); force (30.4, 24.6, -74.5)
S3: at (3.861, 0.129, 0.113); force (-8.1, 3.8, -21.4)
C4: at (1.158, 0.158, -0.514); force (-0.5, 47.6, -115.3)
O5: at (1.544, 0.571, -1.709); force (-37.8, -45.1, 118.5)
C6: at (-0.306, 0.055, -0.196); force (120.6, 7.3, 8.6)
C7: at (-0.963, -0.204, 0.923); force (-39.1, -36.7, 74.1)
C8: at (-2.389, -0.215, 0.532); force (58.1, -8.4, 8.4)
C9: at (-2.316, 0.052, -0.800); force (-36.1, 12.1, 28.0)
O10: at (-1.065, 0.288, -1.204); force (-49.4, 5.6, -68.9)
H11: at (3.544, 0.484, -1.203); force (3.5, -8.2, 28.5)
H12: at (-0.482, -0.504, 1.901); force (-20.9, 14.6, -34.1)
H13: at (-3.210, -0.502, 1.166); force (-3.2, 5.4, -5.4)
H14: at (-3.151, 0.283, -1.408); force (-1.8, -0.2, -24.0)

**O=C(O)/C=C/OCc1ccc(C(F)(F)F)cc1**

Energy above the relaxed shape: 8.2 kcal/mol

O1: at (1.082, 3.745, -2.529); force (-1.9, 8.8, -15.9)
C2: at (1.497, 3.007, -1.693); force (22.1, -28.8, 44.2)
O3: at (2.826, 2.611, -1.591); force (-41.7, -4.5, 16.9)
C4: at (0.740, 2.389, -0.562); force (-36.4, 47.5, -45.3)
C5: at (-0.562, 2.743, -0.500); force (-22.0, -29.5, 27.4)
O6: at (-1.529, 2.315, 0.398); force (44.7, -4.1, -5.8)
C7: at (-1.009, 1.450, 1.456); force (-15.1, 8.5, -26.3)
C8: at (-0.703, 0.051, 0.985); force (-25.8, 12.0, -9.5)
C9: at (-1.540, -0.536, 0.002); force (18.3, 1.4, 16.6)
C10: at (-1.289, -1.833, -0.377); force (11.2, -26.8, -8.1)
C11: at (-0.210, -2.558, 0.191); force (-20.9, 28.3, 5.8)
C12: at (0.034, -3.968, -0.218); force (-0.7, 0.8, 9.6)
F13: at (1.338, -4.161, -0.367); force (13.0, -9.4, -4.5)
F14: at (-0.566, -4.311, -1.359); force (-0.5, 1.2, 2.8)
F15: at (-0.381, -4.826, 0.734); force (-0.6, -0.6, -5.1)
C16: at (0.586, -1.966, 1.186); force (-7.0, -5.5, -14.7)
C17: at (0.340, -0.642, 1.571); force (6.0, -16.7, -7.4)
H18: at (3.240, 3.011, -2.328); force (21.9, 15.6, -29.6)
H19: at (1.222, 1.757, 0.092); force (21.3, -27.5, 27.0)
H20: at (-1.062, 3.355, -1.214); force (5.0, 11.5, -12.5)
H21: at (-0.116, 1.894, 1.856); force (6.5, 7.8, 10.2)
H22: at (-1.831, 1.477, 2.156); force (1.5, -4.4, 9.9)
H23: at (-2.345, 0.003, -0.471); force (0.7, 5.1, 4.2)
H24: at (-1.903, -2.318, -1.148); force (7.7, 6.4, 10.1)
H25: at (1.409, -2.533, 1.605); force (-1.4, 2.9, 0.7)
H26: at (1.009, -0.168, 2.283); force (-5.6, 0.1, -0.5)

**C=C(C)/C=C/C=C\c1cccs1**

Energy above the relaxed shape: 89.2 kcal/mol

C1: at (1.055, -2.448, 3.182); force (-45.9, 27.0, 23.0)
C2: at (0.737, -1.862, 1.950); force (-61.8, 73.6, 285.7)
C3: at (1.030, -2.482, 0.879); force (79.7, -134.5, -295.1)
C4: at (-0.056, -0.654, 2.039); force (4.2, 47.2, -29.0)
C5: at (-0.416, 0.069, 0.891); force (-9.5, 28.4, 108.3)
C6: at (-1.075, 1.380, 0.971); force (-9.9, -1.0, -89.5)
C7: at (-1.406, 2.198, -0.195); force (65.1, -115.5, 115.5)
C8: at (-0.905, 1.856, -1.468); force (-72.5, 37.8, -13.1)
C9: at (0.178, 1.270, -1.976); force (109.1, -13.1, 27.1)
C10: at (0.341, 1.386, -3.339); force (-50.4, 21.4, -65.9)
C11: at (-0.895, 2.087, -3.910); force (164.1, -95.6, -100.2)
S12: at (-1.896, 2.365, -2.780); force (-97.2, 43.1, 93.1)
H13: at (1.458, -3.458, 3.258); force (4.8, 9.8, -4.3)
H14: at (0.584, -2.030, 4.189); force (30.4, -15.8, -53.1)
H15: at (1.622, -1.834, 0.149); force (-3.9, -12.5, 17.6)
H16: at (1.610, -3.475, 0.907); force (-18.3, 36.2, 11.1)
H17: at (0.198, -2.716, 0.131); force (7.6, 6.0, 29.0)
H18: at (-0.146, -0.196, 3.063); force (-6.0, -13.6, -28.3)
H19: at (-0.117, -0.286, -0.012); force (13.0, -24.1, -58.6)
H20: at (-1.525, 1.625, 1.901); force (-2.7, 10.6, 16.2)
H21: at (-1.960, 2.975, 0.157); force (-36.8, 57.0, -10.4)
H22: at (1.096, 1.047, -1.333); force (-36.5, -1.5, -19.1)
H23: at (1.198, 0.954, -3.927); force (-27.7, 17.5, 14.4)
H24: at (-1.109, 2.013, -4.999); force (1.1, 11.7, 25.7)

**COc1ccc(-c2cc(C)on2)cc1**

Energy above the relaxed shape: 36.5 kcal/mol

C1: at (1.546, 0.187, 4.640); force (34.3, 0.1, 68.6)
O2: at (0.368, -0.114, 3.995); force (-25.6, -8.0, 53.0)
C3: at (0.333, -0.078, 2.707); force (13.3, 10.2, -104.4)
C4: at (1.448, 0.274, 1.889); force (-92.2, -21.8, -31.4)
C5: at (1.178, 0.296, 0.433); force (154.1, 36.7, 103.3)
C6: at (0.056, -0.024, -0.126); force (-97.3, -7.8, 4.2)
C7: at (-0.106, 0.089, -1.533); force (33.4, -5.7, -49.7)
C8: at (-1.235, -0.177, -2.284); force (15.7, 7.9, -101.3)
C9: at (-0.830, -0.041, -3.656); force (-11.3, -8.9, 72.0)
C10: at (-1.506, -0.223, -4.965); force (38.5, 93.4, 31.4)
O11: at (0.446, 0.302, -3.689); force (15.7, -2.8, 36.1)
N12: at (0.962, 0.341, -2.305); force (-25.1, 5.4, -21.1)
C13: at (-1.089, -0.303, 0.707); force (27.2, -11.6, -19.8)
C14: at (-0.933, -0.377, 2.059); force (37.5, 15.2, 4.5)
H15: at (1.338, 0.056, 5.787); force (7.5, 9.3, -51.4)
H16: at (1.922, 1.225, 4.465); force (-11.4, -16.0, -0.4)
H17: at (2.367, -0.528, 4.408); force (-12.3, 8.6, -3.2)
H18: at (2.351, 0.552, 2.350); force (23.9, 6.3, -1.5)
H19: at (2.103, 0.641, -0.087); force (-28.2, -11.1, -5.4)
H20: at (-2.188, -0.500, -2.040); force (-33.9, -8.7, 17.7)
H21: at (-1.481, 0.777, -5.444); force (2.2, -11.4, -1.1)
H22: at (-2.484, -0.422, -4.844); force (-73.9, -26.3, 9.6)
H23: at (-0.999, -0.871, -5.555); force (30.9, -48.7, -40.4)
H24: at (-2.016, -0.564, 0.203); force (0.2, 3.9, 9.4)
H25: at (-1.758, -0.589, 2.666); force (-23.4, -8.0, 21.1)